**Tautomeric equilibria (computed, gas phase, 298.15 K, ±1.4 kJ/mol)**

| tautomer A | tautomer B | ΔH (A to B) (kJ/mol) | ΔG (A to B) (kJ/mol) |
| --- | --- | --- | --- |
| C#CC=[N+]([O-])O | C#CC[N+](=O)[O-] | -29.2 | -30.3 |
| COCN=C(O)O | COCNC(=O)O | -75.1 | -77.8 |
| OCC=C(O)CF | O=C(CF)CCO | -40.6 | -40.2 |
| OCCC(O)=CF | O=C(CF)CCO | -43.0 | -43.5 |
| C=C(C)C1C=C(O)N1 | C=C(C)C1CC(=O)N1 | -132.3 | -132.7 |
| C=C(C)C1CC(O)=N1 | C=C(C)C1CC(=O)N1 | -64.5 | -66.2 |
| C=C(S)OCCF | CC(=S)OCCF | -62.6 | -63.0 |
| C=CC(N=CC)N(C)C | C=CNC(C=C)N(C)C | 24.2 | 26.0 |
| OC(O)=C(Cl)Cl | O=C(O)C(Cl)Cl | -83.0 | -85.6 |
| C=C(O)c1nn[nH]n1 | CC(=O)c1nn[nH]n1 | -31.5 | -35.0 |
| CC(=O)c1nnn[nH]1 | CC(=O)c1nn[nH]n1 | 8.5 | 8.9 |
| COC(O)=CC(F)(F)F | COC(=O)CC(F)(F)F | -94.2 | -96.5 |
| C=CC=C(O)CBr | C=CCC(=O)CBr | -13.7 | -15.9 |
| C=CCC(O)=CBr | C=CCC(=O)CBr | -28.3 | -30.1 |
| CC=CC(O)=CBr | C=CCC(=O)CBr | -6.2 | -8.4 |
| CC=CC(=O)CBr | C=CCC(=O)CBr | 18.7 | 19.6 |
| C#Cc1cc(=O)[nH]o1 | C#Cc1cc(O)no1 | -21.5 | -21.1 |
| CCC=C=[N+]([O-])O | CCC=C[N+](=O)[O-] | -157.4 | -154.3 |